**Conformers, computed (gas phase, atoms numbered as in the SMILES, hydrogens last, machine-learned potential, ±0.4 kJ/mol)**

O=C1[C@@H](CCO)CC[C@H]1c1ccc(F)cc1:

conformer: shape, relative energy (kJ/mol)
1: C2-C3-C4-C5 -63°; C3-C4-C5-O6 77°; C4-C5-O6-H22 -76°; C8-C9-C10-C11 80°; hydrogen bond O6-H···O1 1.99 Å, 0.0
2: C2-C3-C4-C5 -72°; C3-C4-C5-O6 80°; C4-C5-O6-H22 -53°; C8-C9-C10-C11 -175°; hydrogen bond O6-H···O1 1.88 Å, 1.0
3: C2-C3-C4-C5 -73°; C3-C4-C5-O6 78°; C4-C5-O6-H22 -53°; C8-C9-C10-C11 178°; hydrogen bond O6-H···O1 1.88 Å, 1.0
4: C2-C3-C4-C5 76°; C3-C4-C5-O6 -46°; C4-C5-O6-H22 -52°; C8-C9-C10-C11 -139°, 2.2
5: C2-C3-C4-C5 -91°; C3-C4-C5-O6 49°; C4-C5-O6-H22 27°; C8-C9-C10-C11 -169°; hydrogen bond O6-H···O1 1.97 Å, 3.2

O=C1[C@@H](CCO)CC[C@@H]1c1ccc([N+](=O)[O-])cc1:

1: C2-C3-C4-C5 72°; C3-C4-C5-O6 -48°; C4-C5-O6-H24 -58°; C8-C9-C10-C11 -3°; C12-C13-N14-O15 -2°, 0.0
2: C2-C3-C4-C5 -71°; C3-C4-C5-O6 80°; C4-C5-O6-H24 -55°; C8-C9-C10-C11 -1°; C12-C13-N14-O15 -178°; hydrogen bond O6-H···O1 1.89 Å, 3.0
3: C2-C3-C4-C5 66°; C3-C4-C5-O6 -54°; C4-C5-O6-H24 -58°; C8-C9-C10-C11 -8°; C12-C13-N14-O15 -2°, 5.7
4: C2-C3-C4-C5 -175°; C3-C4-C5-O6 57°; C4-C5-O6-H24 67°; C8-C9-C10-C11 1°; C12-C13-N14-O15 0°, 6.5

O=C1[C@@H](CCO)CC[C@H]1c1ccc([N+](=O)[O-])cc1:

1: C2-C3-C4-C5 -62°; C3-C4-C5-O6 77°; C4-C5-O6-H24 -79°; C8-C9-C10-C11 79°; C12-C13-N14-O15 0°; hydrogen bond O6-H···O1 2.01 Å, 0.0
2: C2-C3-C4-C5 77°; C3-C4-C5-O6 -48°; C4-C5-O6-H24 -51°; C8-C9-C10-C11 61°; C12-C13-N14-O15 -2°, 0.3
3: C2-C3-C4-C5 -72°; C3-C4-C5-O6 81°; C4-C5-O6-H24 -52°; C8-C9-C10-C11 11°; C12-C13-N14-O15 2°; hydrogen bond O6-H···O1 1.88 Å, 2.3
4: C2-C3-C4-C5 -49°; C3-C4-C5-O6 -47°; C4-C5-O6-H24 83°; C8-C9-C10-C11 179°; C12-C13-N14-O15 180°; hydrogen bond O6-H···O1 2.14 Å, 3.8
5: C2-C3-C4-C5 -67°; C3-C4-C5-O6 79°; C4-C5-O6-H24 -62°; C8-C9-C10-C11 117°; C12-C13-N14-O15 -1°; hydrogen bond O6-H···O1 1.89 Å, 3.9